**Vibrations (calculated, gas phase, harmonic)**

COc1ccc(C2=C[C@H](CC#N)C2)cc1, C13H13NO:

Vibrational wavenumbers, cm⁻¹: 36, 40, 53, 90, 111, 127, 153, 234, 250, 283, 304, 324, 376, 416, 426, 460, 469, 498, 529, 544, 627, 650, 731, 791, 813, 822, 830, 850, 905, 922, 941, 952, 979, 985, 1021, 1029, 1058, 1080, 1103, 1126, 1131, 1183, 1193, 1210, 1214, 1216, 1238, 1270, 1290, 1301, 1327, 1340, 1349, 1377, 1455, 1473, 1480, 1485, 1507, 1517, 1550, 1620, 1652, 1673, 2295, 3024, 3050, 3054, 3065, 3094, 3104, 3108, 3162, 3181, 3182, 3194, 3208, 3224
Zero-point energy: 6.195 eV
Entropy at 298.15 K (vibrations below 60 cm^-1 counted as 60): 493.0 J/(mol K)
Rotational constants (GHz): 2.232, 0.213, 0.198

COc1ccc(C2=C[C@H](CC(=O)O)C2)cc1, C13H14O3:

Vibrational wavenumbers, cm⁻¹: 28, 33, 43, 64, 90, 110, 134, 165, 234, 255, 268, 300, 338, 389, 419, 458, 462, 491, 500, 531, 549, 618, 638, 649, 659, 732, 806, 817, 829, 843, 853, 885, 905, 934, 950, 979, 988, 1016, 1029, 1061, 1082, 1100, 1125, 1141, 1166, 1183, 1192, 1199, 1206, 1214, 1242, 1262, 1286, 1303, 1316, 1338, 1346, 1369, 1422, 1453, 1461, 1479, 1481, 1507, 1517, 1549, 1620, 1650, 1672, 1816, 3022, 3040, 3043, 3065, 3087, 3090, 3097, 3158, 3178, 3182, 3204, 3206, 3221, 3772
Zero-point energy: 6.641 eV
Entropy at 298.15 K (vibrations below 60 cm^-1 counted as 60): 516.0 J/(mol K)
Rotational constants (GHz): 1.991, 0.172, 0.165

COc1ccc(C2=C[C@H](N)C2)cc1, C11H13NO:

Vibrational wavenumbers, cm⁻¹: 48, 56, 95, 100, 140, 239, 250, 283, 300, 312, 360, 419, 454, 465, 492, 504, 547, 620, 647, 732, 775, 811, 822, 835, 851, 859, 915, 949, 954, 980, 1003, 1029, 1053, 1082, 1100, 1124, 1134, 1183, 1190, 1192, 1202, 1214, 1242, 1276, 1289, 1316, 1338, 1347, 1419, 1453, 1477, 1480, 1507, 1518, 1549, 1620, 1649, 1653, 1672, 3022, 3037, 3054, 3090, 3094, 3159, 3180, 3181, 3194, 3206, 3220, 3492, 3584
Zero-point energy: 5.929 eV
Entropy at 298.15 K (vibrations below 60 cm^-1 counted as 60): 453.5 J/(mol K)
Rotational constants (GHz): 3.156, 0.322, 0.299

COc1ccc(C2=C[C@H](NC(C)=O)C2)cc1, C13H15NO2:

Vibrational wavenumbers, cm⁻¹: 18, 34, 39, 46, 78, 97, 112, 128, 192, 223, 254, 271, 308, 367, 390, 420, 422, 466, 476, 492, 507, 546, 600, 632, 642, 652, 732, 801, 813, 827, 850, 864, 920, 944, 953, 979, 998, 1004, 1028, 1030, 1059, 1065, 1084, 1106, 1126, 1178, 1183, 1193, 1196, 1208, 1214, 1268, 1279, 1291, 1314, 1338, 1348, 1373, 1407, 1454, 1477, 1480, 1480, 1494, 1507, 1518, 1536, 1550, 1620, 1650, 1672, 1745, 3024, 3056, 3057, 3092, 3097, 3114, 3143, 3146, 3161, 3181, 3181, 3191, 3206, 3221, 3647
Zero-point energy: 6.948 eV
Entropy at 298.15 K (vibrations below 60 cm^-1 counted as 60): 531.6 J/(mol K)
Rotational constants (GHz): 2.148, 0.168, 0.162

COc1ccc(C2=C[C@H](c3cccs3)C2)cc1, C15H14OS:

Vibrational wavenumbers, cm⁻¹: 26, 29, 36, 72, 100, 116, 143, 200, 230, 256, 264, 308, 342, 397, 419, 460, 464, 500, 533, 537, 597, 612, 621, 644, 664, 706, 733, 759, 810, 820, 833, 836, 851, 866, 894, 912, 920, 950, 972, 978, 1005, 1029, 1059, 1063, 1085, 1098, 1108, 1126, 1182, 1183, 1192, 1204, 1214, 1221, 1232, 1264, 1287, 1309, 1325, 1339, 1347, 1401, 1454, 1477, 1480, 1484, 1507, 1518, 1549, 1578, 1620, 1652, 1674, 3022, 3048, 3055, 3091, 3106, 3158, 3179, 3181, 3192, 3205, 3206, 3221, 3222, 3253
Zero-point energy: 6.746 eV
Entropy at 298.15 K (vibrations below 60 cm^-1 counted as 60): 517.3 J/(mol K)
Rotational constants (GHz): 1.548, 0.151, 0.149

COc1ccc(C2=C[C@H](c3ccncc3)C2)cc1, C16H15NO:

Vibrational wavenumbers, cm⁻¹: 19, 27, 35, 74, 99, 120, 134, 214, 228, 257, 262, 311, 318, 385, 391, 419, 458, 464, 500, 536, 565, 593, 627, 649, 677, 730, 759, 763, 811, 824, 830, 843, 854, 888, 915, 932, 951, 974, 979, 980, 1004, 1007, 1018, 1028, 1065, 1086, 1090, 1103, 1113, 1126, 1183, 1193, 1194, 1207, 1214, 1224, 1240, 1255, 1269, 1288, 1311, 1330, 1340, 1347, 1381, 1446, 1454, 1477, 1480, 1507, 1517, 1530, 1550, 1608, 1620, 1646, 1653, 1675, 3023, 3048, 3056, 3092, 3104, 3160, 3168, 3169, 3179, 3181, 3187, 3189, 3192, 3207, 3221
Zero-point energy: 7.337 eV
Entropy at 298.15 K (vibrations below 60 cm^-1 counted as 60): 520.0 J/(mol K)
Rotational constants (GHz): 1.553, 0.143, 0.142